## Computed enthalpies of isomers (isolated molecules, 298.15 K)

### C16H24OS (±0.012 eV)

isomer,relative enthalpy (eV)
CO[C@H]1CSCC[C@@H]1C#C[C@]12CCCC[C@H]1CC2,0.007
CO[C@H]1CSCC[C@H]1C#C[C@]12CCCC[C@H]1CC2,0.000
CO[C@H]1CSCC[C@H]1C#C[C@]12CCCC[C@@H]1CC2,0.290

### C11H18F3NO2 (±0.03 eV)

isomer,relative enthalpy (eV)
CC(=O)N[C@]1(C(F)(F)F)CCCCC[C@@H](O)C1,0.000
N[C@H]1CCCC[C@H]2C[C@H](OC(F)(F)F)O[C@H]2C1,0.395
C[C@H]1CO[C@H]2N[C@H](OC(F)(F)F)CCCC[C@@H]12,0.620
CN(C)[C@H]1CC[C@@H]2C[C@H](OC(F)(F)F)O[C@H]2C1,0.772
CO[C@H]1C[C@H](OC(F)(F)F)[C@H]2C[C@H](C)CN[C@H]21,0.645

### C3H6F2O (±0.013 eV)

isomer,relative enthalpy (eV)
COCC(F)F,0.675
OC(CF)CF,0.491
OCCC(F)F,0.129
C[C@H](O)C(F)F,0.000

### C13H13NO (±0.011 eV)

isomer,relative enthalpy (eV)
C#CC[C@H](C=C)O/C=C/c1ccncc1,0.031
C#CC[C@H](C=C)O/C=C\c1ccncc1,0.000

### C16H24N2 (±0.012 eV)

isomer,relative enthalpy (eV)
C[C@H](c1cccc2c1NCCCC2)[C@@H]1CCNC1,0.008
C[C@H](c1cccc2c1NCCCC2)[C@H]1CCNC1,0.000

### C11H16N6S (±0.03 eV)

isomer,relative enthalpy (eV)
CC(C)(C)c1cc(Nc2nnsc2CN)ncn1,0.080
Cc1cc(Cc2nnn([C@H](C)S)n2)c(CN)cn1,0.671
NNc1nc2cnsc2nc1NC1CCCCC1,0.000
CC(C)c1ccc(N(C)c2nc(NN)ns2)cn1,0.305

### C12H8ClF (±0.03 eV)

isomer,relative enthalpy (eV)
Fc1ccc(-c2ccc(Cl)cc2)cc1,0.000
Fc1cc(Cl)cc(-c2ccccc2)c1,0.016

### C9H18O (±0.02 eV)

isomer,relative enthalpy (eV)
CCO[C@H]1CC[C@H](CC)C1,0.504
CC(=O)C[C@H](C)C(C)(C)C,0.000
C[C@H]1CCCC[C@@H]1CCO,0.099
OCCC1CCCCCC1,0.430